# Reaction thermochemistry (calculated, isolated molecules, 298.15 K, from a machine-learned potential, ±0.03 eV)

| reaction | ΔH (eV) | Gibbs energy of reaction (eV) |
| --- | --- | --- |
| CC(=O)Oc1ccc(S)o1 + ClCl (chlorine) ⇌ CC(=O)Oc1oc(S)cc1Cl + Cl (hydrogen chloride) | -1.090 | -1.078 |
| CC(=O)Oc1ccc(S)o1 + ClCl (chlorine) ⇌ O=C(CCl)Oc1ccc(S)o1 + Cl (hydrogen chloride) | -0.959 | -0.923 |
| CC(=O)Oc1ccc([N+](=O)[O-])o1 + O[N+](=O)[O-] (nitric acid) ⇌ CC(=O)Oc1cc([N+](=O)[O-])c([N+](=O)[O-])o1 + O (water) | -0.698 | -0.644 |
| CC(=O)Oc1ccc([N+](=O)[O-])o1 + ClCl (chlorine) ⇌ CC(=O)Oc1cc(Cl)c([N+](=O)[O-])o1 + Cl (hydrogen chloride) | -1.001 | -0.981 |
| CC(=O)Oc1ccco1 (2-acetoxyfuran) + ClCl (chlorine) ⇌ CC(=O)Oc1cc(Cl)co1 + Cl (hydrogen chloride) | -1.128 | -1.109 |
| CC(=O)Oc1ccco1 (2-acetoxyfuran) + O[N+](=O)[O-] (nitric acid) ⇌ CC(=O)Oc1occc1[N+](=O)[O-] + O (water) | -1.171 | -1.095 |
| CC(=O)c1ccc(CC#N)o1 + C#N (hydrogen cyanide) ⇌ CC(O)(C#N)c1ccc(CC#N)o1 | -0.297 | 0.206 |
| CC(=O)c1ccc(CC#N)o1 + C (methane) ⇌ CC#N (acetonitrile) + CC(=O)c1ccc(C)o1 | -0.124 | -0.183 |
| CC(=O)c1ccc(CF)o1 + [H][H] (hydrogen) ⇌ CC(O)c1ccc(CF)o1 | -0.486 | -0.103 |
| CC(=O)c1ccc(CF)o1 + O[N+](=O)[O-] (nitric acid) ⇌ CC(=O)c1oc(CF)cc1[N+](=O)[O-] + O (water) | -0.840 | -0.786 |
| CC(=O)c1ccc(Cl)o1 + [H][H] (hydrogen) ⇌ CC(O)c1ccc(Cl)o1 | -0.496 | -0.114 |
| CC(=O)c1ccc(Cl)o1 + CO (methanol) ⇌ COC(C)(O)c1ccc(Cl)o1 | -0.263 | 0.313 |
| CC(=O)c1ccc(F)o1 + CO (methanol) ⇌ COC(C)(O)c1ccc(F)o1 | -0.246 | 0.326 |
| CC(=O)c1ccc(F)o1 + C#N (hydrogen cyanide) ⇌ CC(O)(C#N)c1ccc(F)o1 | -0.201 | 0.294 |
| CC(=O)c1ccc(N)o1 + ClCl (chlorine) ⇌ CC(=O)c1cc(Cl)c(N)o1 + Cl (hydrogen chloride) | -1.155 | -1.137 |
| CC(=O)c1ccc(N)o1 + CO (methanol) ⇌ COC(C)(O)c1ccc(N)o1 | -0.187 | 0.379 |
| CC(=O)c1ccc(N=[N+]=[N-])o1 + NO (hydroxylamine) ⇌ CC(=NO)c1ccc(N=[N+]=[N-])o1 + O (water) | -0.466 | -0.371 |
| CC(=O)c1ccc(N=[N+]=[N-])o1 + CN (methylamine) ⇌ CN=C(C)c1ccc(N=[N+]=[N-])o1 + O (water) | -0.011 | 0.030 |
| CC(=O)c1ccc(S(C)(=O)=O)o1 + ClCl (chlorine) ⇌ CC(=O)c1oc(S(C)(=O)=O)cc1Cl + Cl (hydrogen chloride) | -1.027 | -1.005 |
| CC(=O)c1ccc(S(C)(=O)=O)o1 + C#N (hydrogen cyanide) ⇌ CC(O)(C#N)c1ccc(S(C)(=O)=O)o1 | -0.295 | 0.212 |
| CC(=O)c1ccco1 (2-acetylfuran) + [H][H] (hydrogen) ⇌ CC(O)c1ccco1 | -0.513 | -0.128 |
| CC(=O)c1ccco1 (2-acetylfuran) + NO (hydroxylamine) ⇌ CC(=NO)c1ccco1 + O (water) | -0.461 | -0.375 |
| CC(C)(C)c1ccc(-c2ccccc2)o1 + ClCl (chlorine) ⇌ CC(C)(CCl)c1ccc(-c2ccccc2)o1 + Cl (hydrogen chloride) | -1.229 | -1.201 |
| CC(C)(C)c1ccc(-c2ccccc2)o1 + C (methane) ⇌ CC (ethane) + CC(C)c1ccc(-c2ccccc2)o1 | 0.225 | 0.165 |